# Isomers, computed (gas phase, 298.15 K)

## C10H15NS (±0.5 kcal/mol)

| isomer | relative enthalpy (kcal/mol) |
| --- | --- |
| CSC[C@H](N)c1ccc(C)cc1 | 0.0 |
| CC(C)(C)CC(=N)c1cccs1 | 5.4 |
| CC(C)(C)C(=N)Cc1cccs1 | 8.3 |
| CC(C)(C)C/N=C/c1cccs1 | 10.0 |

## C9H10N2O3S (±0.2 kcal/mol)

| isomer | relative enthalpy (kcal/mol) |
| --- | --- |
| C[S@](=O)[C@H]1N[C@@H]1c1ccc([N+](=O)[O-])cc1 | 0.0 |
| C[S@](=O)[C@@H]1N[C@H]1c1ccc([N+](=O)[O-])cc1 | 0.8 |
| C[S@](=O)[C@@H]1N[C@@H]1c1ccc([N+](=O)[O-])cc1 | 4.5 |
| C[S@](=O)[C@H]1N[C@H]1c1ccc([N+](=O)[O-])cc1 | 4.6 |

## C8H16N2O (±0.5 kcal/mol)

| isomer | relative enthalpy (kcal/mol) |
| --- | --- |
| CC(C)N1CC[C@H](C(N)=O)C1 | 0.0 |
| C=C(C)[C@H](CN)CNC(C)=O | 11.5 |
| NCN1CCO[C@H](C2CC2)C1 | 46.3 |

## C10H14O3 (±0.2 kcal/mol)

| isomer | relative enthalpy (kcal/mol) |
| --- | --- |
| O=C(O)[C@H]1C[C@@H](C2CC2)CCC1=O | 0.0 |
| O=C(O)[C@H]1C[C@H](C2CC2)CCC1=O | 1.6 |

## C15H15F4N3O2 (±0.3 kcal/mol)

| isomer | relative enthalpy (kcal/mol) |
| --- | --- |
| O[C@H](c1ccc2c(F)cccc2n1)[C@@H]1N[C@H](OC(F)F)NC[C@H]1F | 0.0 |
| O[C@H](c1ccc2c(F)cccc2n1)[C@H]1N[C@H](OC(F)F)NC[C@@H]1F | 0.1 |
| O[C@H](c1ccc2c(F)cccc2n1)[C@H]1N[C@@H](OC(F)F)NC[C@H]1F | 0.6 |

## C13H17NO3 (±0.3 kcal/mol)

| isomer | relative enthalpy (kcal/mol) |
| --- | --- |
| COC(=O)C/C(=N\Cc1ccc(C)cc1)OC | 0.0 |
| COC(=O)C/C(=N/Cc1ccc(C)cc1)OC | 5.2 |